Geometry and vibrations, calculated (isolated molecules, Å, at the energy minimum):

**C=Cc1cccc(NCC(C)C)c1, C12H17N**

30
C12H17N
C -0.6528 -0.3690 3.2783
H 0.8642 -4.4734 -1.5532
C 0.5706 -1.0681 -2.1899
C 0.7124 -0.4259 -0.9550
C -0.7167 0.3934 1.9621
C 0.3094 -0.3096 -3.3299
C 0.6776 -2.5270 -2.3262
H 0.1990 -0.8013 -4.2867
H -1.6179 -0.8114 3.5228
H -1.4718 2.2421 2.7904
C -1.7472 1.5118 2.0257
H -1.0088 -0.2989 1.1681
H 0.6461 -2.8922 -3.3465
H -2.7317 1.1197 2.2784
H 0.8230 -3.1278 -0.2955
H 0.9272 -1.0145 -0.0756
C 0.1818 1.0732 -3.2287
H 0.0851 -1.1710 3.2379
H -0.3764 0.2997 4.0965
H 0.4280 2.5663 0.3516
C 0.6711 0.9441 1.6260
H 1.4061 0.1371 1.6572
C 0.7951 -3.4179 -1.3366
N 0.7867 1.6269 0.3540
C 0.5918 0.9590 -0.8472
C 0.3172 1.7044 -2.0057
H -1.8342 2.0315 1.0714
H 0.9662 1.6555 2.4008
H -0.0266 1.6618 -4.1112
H 0.2254 2.7812 -1.9334

Vibrational wavenumbers, cm⁻¹: 29, 40, 54, 62, 161, 190, 212, 223, 237, 278, 302, 334, 389, 422, 427, 456, 480, 526, 549, 559, 618, 678, 724, 732, 799, 831, 867, 886, 887, 918, 932, 953, 963, 979, 980, 1011, 1017, 1076, 1100, 1116, 1161, 1177, 1187, 1205, 1206, 1276, 1302, 1315, 1334, 1343, 1360, 1382, 1398, 1409, 1423, 1460, 1475, 1493, 1497, 1505, 1508, 1511, 1519, 1552, 1632, 1655, 1681, 3022, 3024, 3031, 3041, 3076, 3094, 3100, 3110, 3112, 3150, 3158, 3165, 3182, 3199, 3204, 3243, 3615
Zero-point energy: 7.159 eV
Entropy at 298.15 K (vibrations below 60 cm^-1 counted as 60): 482.2 J/(mol K)
Rotational constants (GHz): 1.106, 0.516, 0.389

**C=Cc1cccc(NCCN)c1, C10H14N2**

26
C10H14N2
H 1.4672 3.2822 -2.0627
H 1.3187 1.6380 -0.0338
H -2.0610 -1.9128 3.4006
H 0.7918 -0.7984 3.2895
C -1.1912 -1.4648 2.9329
H 3.3706 2.0015 -1.3457
C -2.7301 -1.2061 -0.4727
H -3.6696 -1.4441 -0.9517
C -2.5530 -1.4773 0.8830
N 0.5317 0.2158 -1.3872
C -1.7130 -0.6366 -1.2146
N 1.6935 2.4626 -2.6116
H -1.8482 -0.4362 -2.2697
H 0.6180 -0.3397 1.2294
H 2.8764 0.7621 -2.5016
H -0.1087 -1.5006 4.7352
C 2.5063 1.5335 -1.8265
C -0.4857 -0.3182 -0.6081
C -1.3441 -1.1687 1.5022
H -3.3511 -1.9245 1.4599
C -0.1109 -1.2405 3.6874
H 0.2040 0.7384 -2.1869
H 2.2006 2.7846 -3.4236
C 1.6495 0.8795 -0.7593
C -0.3177 -0.5842 0.7493
H 2.2560 0.1547 -0.2135

Vibrational wavenumbers, cm⁻¹: 31, 55, 70, 115, 166, 202, 232, 250, 272, 291, 420, 430, 450, 478, 542, 559, 601, 668, 675, 726, 755, 802, 831, 863, 890, 916, 925, 934, 977, 981, 1011, 1017, 1023, 1079, 1103, 1112, 1160, 1185, 1197, 1208, 1274, 1307, 1313, 1335, 1343, 1363, 1393, 1429, 1461, 1476, 1507, 1512, 1522, 1547, 1631, 1656, 1660, 1681, 2949, 3011, 3061, 3090, 3149, 3157, 3172, 3182, 3199, 3206, 3244, 3506, 3562, 3596
Zero-point energy: 6.118 eV
Entropy at 298.15 K (vibrations below 60 cm^-1 counted as 60): 452.6 J/(mol K)
Rotational constants (GHz): 1.614, 0.496, 0.389

**C=Cc1cccc(NCCl)c1, C9H10ClN**

21
C9H10ClN
Cl -1.0145 3.3114 -0.2636
C 2.0084 -1.1411 0.9885
H 2.8836 -1.5768 1.4493
H -3.7463 -1.9517 0.5614
C -1.6452 -1.9080 0.6360
C 0.7810 -1.7914 1.0727
H -0.5956 1.8851 -2.0945
C 0.0678 2.5303 -1.5306
C -0.3523 -1.2247 0.4920
C 2.1201 0.0613 0.3121
C -0.2358 -0.0096 -0.1920
H 0.4095 3.3544 -2.1435
N 1.1586 1.8197 -1.0164
H 0.6968 -2.7300 1.6031
H 3.0784 0.5578 0.2303
C -2.8486 -1.3687 0.4205
C 0.9933 0.6312 -0.2911
H -2.9721 -0.3383 0.1174
H -1.5883 -2.9375 0.9709
H 1.9175 2.3942 -0.6895
H -1.1164 0.4323 -0.6331

Vibrational wavenumbers, cm⁻¹: 42, 62, 71, 173, 187, 218, 302, 339, 423, 456, 480, 505, 540, 573, 596, 639, 675, 721, 733, 802, 874, 897, 911, 929, 984, 1004, 1016, 1017, 1082, 1109, 1153, 1186, 1214, 1250, 1286, 1313, 1329, 1342, 1361, 1460, 1482, 1504, 1512, 1557, 1636, 1659, 1682, 3121, 3151, 3159, 3174, 3185, 3193, 3203, 3211, 3245, 3610
Zero-point energy: 4.621 eV
Entropy at 298.15 K (vibrations below 60 cm^-1 counted as 60): 426.7 J/(mol K)
Rotational constants (GHz): 1.282, 0.678, 0.475

**C=Cc1cccc(NCN(C)C)c1, C11H16N2**

29
C11H16N2
C -1.9730 -0.5865 -0.0683
H 3.2738 -2.3634 -1.9073
C 2.5566 -1.6182 -1.5927
C 0.3262 -1.0514 -0.8574
C 1.2721 -2.0075 -1.2556
H -2.9198 -1.1492 -0.0618
H -1.3517 -0.6541 3.2142
C 0.7045 0.2874 -0.7881
H 2.1787 4.0768 -0.4121
C 2.0025 0.6819 -1.1260
N -1.6780 -0.0441 1.2517
H -2.7242 1.7211 0.8673
N -0.9733 -1.4634 -0.5928
H -1.0838 -2.4395 -0.3900
H -0.7994 -1.7897 1.9854
C -1.5927 -1.0929 2.2480
C 2.9260 -0.2776 -1.5395
H -2.1006 0.2626 -0.7434
H 3.3805 2.3073 -1.5093
H 0.8381 2.9133 0.0905
H -3.6969 0.4820 1.6866
H 3.9306 0.0240 -1.8032
H -0.0087 1.0231 -0.4515
H -2.5378 -1.6522 2.3471
C 1.7752 3.0752 -0.4239
C -2.6916 0.9273 1.6132
H 0.9827 -3.0489 -1.3193
H -2.4458 1.3715 2.5758
C 2.4297 2.0849 -1.0378

Vibrational wavenumbers, cm⁻¹: 32, 46, 56, 66, 160, 182, 214, 240, 251, 292, 312, 342, 353, 396, 425, 446, 456, 535, 544, 561, 649, 675, 721, 732, 796, 862, 871, 886, 921, 928, 978, 1010, 1017, 1032, 1056, 1070, 1090, 1106, 1120, 1146, 1182, 1192, 1209, 1246, 1298, 1305, 1309, 1333, 1349, 1359, 1423, 1439, 1459, 1471, 1480, 1493, 1499, 1506, 1507, 1511, 1519, 1554, 1634, 1657, 1681, 2927, 2935, 2944, 3053, 3072, 3086, 3122, 3132, 3149, 3157, 3168, 3182, 3200, 3221, 3242, 3650
Zero-point energy: 6.846 eV
Entropy at 298.15 K (vibrations below 60 cm^-1 counted as 60): 479.9 J/(mol K)
Rotational constants (GHz): 1.121, 0.542, 0.399